Deprotonation enthalpies (computed, gas phase, 298.15 K, ±0.5 kcal/mol):

**OCc1ccncn1**

ion formed: atom | deprotonation enthalpy (kcal/mol)
[O-]Cc1ccncn1: O | 363.6

**C=CC=C(N)C=O**

C=CC=C([NH-])C=O: N | 357.8

**C#CN1CC(C)CC1=O**

C#CN1CC(C)[CH-]C1=O: C | 364.6
[C-]#CN1CC(C)CC1=O: C | 372.8

**N#Cc1cnc(N)nc1**

N#Cc1cnc([NH-])nc1: N | 343.8

**CB(C)CS(C)=O**

CB(C)[CH-]S(C)=O: C | 345.0
[CH2-]S(=O)CB(C)C: C | 373.2

**NCC1CCC1C(=O)O**

NCC1CCC1C(=O)[O-]: O | 341.8
NCC1CC[C-]1C(=O)O: C | 367.5

**CC(=O)Oc1ccoc1**

[CH2-]C(=O)Oc1ccoc1: C | 363.2

**O=C(S)CC(F)(F)F**

O=C([S-])CC(F)(F)F: S | 325.2
O=C(S)[CH-]C(F)(F)F: C | 340.4

**CSCC(O)CC(C)C**

CSCC([O-])CC(C)C: O | 369.0